## Enthalpies of homolysis (computed, gas phase, 298.15 K, machine-learned potential, ±0.6 kcal/mol)

### CC(C)(C)C1CCC(=O)C(Br)C1

bond	radicals formed	enthalpy of homolysis (kcal/mol)
C-H	[CH2]C(C)(C)C1CCC(=O)C(Br)C1 + hydrogen atom ([H])	101.6
C-H	CC(C)(C)C1[CH]CC(=O)C(Br)C1 + hydrogen atom ([H])	98.1
C-H	CC(C)(C)[C]1CCC(=O)C(Br)C1 + hydrogen atom ([H])	97.7
C-H	CC(C)(C)C1[CH]C(Br)C(=O)CC1 + hydrogen atom ([H])	94.4
C-H	CC(C)(C)C1C[CH]C(=O)C(Br)C1 + hydrogen atom ([H])	91.4
C-H	CC(C)(C)C1CCC(=O)[C](Br)C1 + hydrogen atom ([H])	88.9
C-C	methyl radical ([CH3]) + C[C](C)C1CCC(=O)C(Br)C1	85.8
C-C	tert-butyl radical (C[C](C)C) + O=C1CC[CH]CC1Br	84.1
C-Br	CC(C)(C)C1C[CH]C(=O)CC1 + bromine atom ([Br])	61.3

### CC(C)(C)C1CCC(=O)C(C#N)C1

bond	radicals formed	enthalpy of homolysis (kcal/mol)
C-C	CC(C)(C)C1C[CH]C(=O)CC1 + [C]#N	109.4
C-H	[CH2]C(C)(C)C1CCC(=O)C(C#N)C1 + hydrogen atom ([H])	101.6
C-H	CC(C)(C)C1[CH]C(C#N)C(=O)CC1 + hydrogen atom ([H])	99.3
C-H	CC(C)(C)C1[CH]CC(=O)C(C#N)C1 + hydrogen atom ([H])	98.4
C-H	CC(C)(C)[C]1CCC(=O)C(C#N)C1 + hydrogen atom ([H])	97.4
C-H	CC(C)(C)C1C[CH]C(=O)C(C#N)C1 + hydrogen atom ([H])	92.0
C-H	CC(C)(C)C1CCC(=O)[C](C#N)C1 + hydrogen atom ([H])	86.5
C-C	methyl radical ([CH3]) + C[C](C)C1CCC(=O)C(C#N)C1	85.8
C-C	tert-butyl radical (C[C](C)C) + N#CC1C[CH]CCC1=O	84.2